Conformers, calculated (gas phase, atoms numbered as in the SMILES, hydrogens last, machine-learned potential, ±0.1 kcal/mol)

**O=C(OCCO[C@@H]1CC[C@@H]2CCS[C@@H]2C1)c1nnsn1**

{"conformer": "1", "shape": "O1-C2-O3-C4 0°; C2-O3-C4-C5 -79°; O3-C4-C5-O6 -66°; C4-C5-O6-C7 167°; C5-O6-C7-C8 -169°; O6 on C7 equatorial; C11 on C10 axial; S13 on C14 equatorial", "energy_above_the_lowest_kcal_per_mol": 0.00}
{"conformer": "2", "shape": "O1-C2-O3-C4 1°; C2-O3-C4-C5 175°; O3-C4-C5-O6 -70°; C4-C5-O6-C7 163°; C5-O6-C7-C8 -170°; O6 on C7 equatorial; C11 on C10 axial; S13 on C14 equatorial", "energy_above_the_lowest_kcal_per_mol": 0.05}
{"conformer": "3", "shape": "O1-C2-O3-C4 -1°; C2-O3-C4-C5 -173°; O3-C4-C5-O6 70°; C4-C5-O6-C7 -163°; C5-O6-C7-C8 -72°; O6 on C7 equatorial; C11 on C10 axial; S13 on C14 equatorial", "energy_above_the_lowest_kcal_per_mol": 0.24}
{"conformer": "4", "shape": "O1-C2-O3-C4 0°; C2-O3-C4-C5 -83°; O3-C4-C5-O6 -177°; C4-C5-O6-C7 -173°; C5-O6-C7-C8 -75°; O6 on C7 equatorial; C11 on C10 axial; S13 on C14 equatorial", "energy_above_the_lowest_kcal_per_mol": 0.77}
{"conformer": "5", "shape": "O1-C2-O3-C4 1°; C2-O3-C4-C5 85°; O3-C4-C5-O6 -178°; C4-C5-O6-C7 -167°; C5-O6-C7-C8 -65°; O6 on C7 equatorial; C11 on C10 axial; S13 on C14 equatorial", "energy_above_the_lowest_kcal_per_mol": 0.80}

**O=C(OCCO[C@@H]1CC[C@H]2CCS[C@@H]2C1)c1nnsn1**

{"conformer": "1", "shape": "O1-C2-O3-C4 6°; C2-O3-C4-C5 76°; O3-C4-C5-O6 59°; C4-C5-O6-C7 -90°; C5-O6-C7-C8 -115°; O6 on C7 equatorial; C11 on C10 equatorial; S13 on C14 equatorial", "energy_above_the_lowest_kcal_per_mol": 0.00}
{"conformer": "2", "shape": "O1-C2-O3-C4 -7°; C2-O3-C4-C5 -97°; O3-C4-C5-O6 59°; C4-C5-O6-C7 79°; C5-O6-C7-C8 -161°; O6 on C7 equatorial; C11 on C10 equatorial; S13 on C14 equatorial", "energy_above_the_lowest_kcal_per_mol": 0.59}
{"conformer": "3", "shape": "O1-C2-O3-C4 9°; C2-O3-C4-C5 97°; O3-C4-C5-O6 -58°; C4-C5-O6-C7 -80°; C5-O6-C7-C8 -78°; O6 on C7 equatorial; C11 on C10 equatorial; S13 on C14 equatorial", "energy_above_the_lowest_kcal_per_mol": 1.17}
{"conformer": "4", "shape": "O1-C2-O3-C4 2°; C2-O3-C4-C5 172°; O3-C4-C5-O6 -69°; C4-C5-O6-C7 162°; C5-O6-C7-C8 -167°; O6 on C7 equatorial; C11 on C10 equatorial; S13 on C14 equatorial", "energy_above_the_lowest_kcal_per_mol": 1.36}
{"conformer": "5", "shape": "O1-C2-O3-C4 10°; C2-O3-C4-C5 107°; O3-C4-C5-O6 -65°; C4-C5-O6-C7 162°; C5-O6-C7-C8 -168°; O6 on C7 equatorial; C11 on C10 equatorial; S13 on C14 equatorial", "energy_above_the_lowest_kcal_per_mol": 1.54}

**O=C(OCCO[C@@H]1CC[C@H]2CCS[C@H]2C1)c1nnsn1**

{"conformer": "1", "shape": "O1-C2-O3-C4 0°; C2-O3-C4-C5 159°; O3-C4-C5-O6 -89°; C4-C5-O6-C7 56°; C5-O6-C7-C8 -175°; O6 on C7 equatorial; C11 on C10 equatorial; S13 on C14 axial", "energy_above_the_lowest_kcal_per_mol": 0.00}
{"conformer": "2", "shape": "O1-C2-O3-C4 1°; C2-O3-C4-C5 81°; O3-C4-C5-O6 65°; C4-C5-O6-C7 -171°; C5-O6-C7-C8 -76°; O6 on C7 equatorial; C11 on C10 equatorial; S13 on C14 axial", "energy_above_the_lowest_kcal_per_mol": 1.72}
{"conformer": "3", "shape": "O1-C2-O3-C4 9°; C2-O3-C4-C5 104°; O3-C4-C5-O6 -67°; C4-C5-O6-C7 172°; C5-O6-C7-C8 -82°; O6 on C7 equatorial; C11 on C10 equatorial; S13 on C14 axial", "energy_above_the_lowest_kcal_per_mol": 1.90}
{"conformer": "4", "shape": "O1-C2-O3-C4 8°; C2-O3-C4-C5 108°; O3-C4-C5-O6 -66°; C4-C5-O6-C7 171°; C5-O6-C7-C8 -80°; O6 on C7 equatorial; C11 on C10 equatorial; S13 on C14 axial", "energy_above_the_lowest_kcal_per_mol": 1.92}
{"conformer": "5", "shape": "O1-C2-O3-C4 2°; C2-O3-C4-C5 80°; O3-C4-C5-O6 59°; C4-C5-O6-C7 81°; C5-O6-C7-C8 -151°; O6 on C7 equatorial; C11 on C10 equatorial; S13 on C14 axial", "energy_above_the_lowest_kcal_per_mol": 2.55}

**CCO/C=C/c1nnn[nH]1**

{"conformer": "1", "shape": "C1-C2-O3-C4 -180°; C2-O3-C4-C5 0°; C4-C5-C6-N7 0°", "energy_above_the_lowest_kcal_per_mol": 0.00}
{"conformer": "2", "shape": "C1-C2-O3-C4 180°; C2-O3-C4-C5 0°; C4-C5-C6-N7 180°", "energy_above_the_lowest_kcal_per_mol": 0.73}
{"conformer": "3", "shape": "C1-C2-O3-C4 -180°; C2-O3-C4-C5 180°; C4-C5-C6-N7 0°", "energy_above_the_lowest_kcal_per_mol": 1.10}
{"conformer": "4", "shape": "C1-C2-O3-C4 -77°; C2-O3-C4-C5 174°; C4-C5-C6-N7 4°", "energy_above_the_lowest_kcal_per_mol": 1.21}
{"conformer": "5", "shape": "C1-C2-O3-C4 80°; C2-O3-C4-C5 1°; C4-C5-C6-N7 1°", "energy_above_the_lowest_kcal_per_mol": 1.39}

**CCO/C=C\c1nnn[nH]1**

{"conformer": "1", "shape": "C1-C2-O3-C4 -179°; C2-O3-C4-C5 179°; C4-C5-C6-N7 -179°", "energy_above_the_lowest_kcal_per_mol": 0.00}
{"conformer": "2", "shape": "C1-C2-O3-C4 77°; C2-O3-C4-C5 -169°; C4-C5-C6-N7 178°", "energy_above_the_lowest_kcal_per_mol": 0.30}
{"conformer": "3", "shape": "C1-C2-O3-C4 -178°; C2-O3-C4-C5 -179°; C4-C5-C6-N7 3°", "energy_above_the_lowest_kcal_per_mol": 5.74}

**NC[C@@H](Cl)Cc1ccncc1**

{"conformer": "1", "shape": "H12-N1-C2-C3 -175°; N1-C2-C3-Cl4 -66°; C2-C3-C5-C6 63°; C3-C5-C6-C7 81°", "energy_above_the_lowest_kcal_per_mol": 0.00}
{"conformer": "2", "shape": "H12-N1-C2-C3 62°; N1-C2-C3-Cl4 60°; C2-C3-C5-C6 66°; C3-C5-C6-C7 74°", "energy_above_the_lowest_kcal_per_mol": 0.99}
{"conformer": "3", "shape": "H12-N1-C2-C3 -58°; N1-C2-C3-Cl4 60°; C2-C3-C5-C6 173°; C3-C5-C6-C7 -82°", "energy_above_the_lowest_kcal_per_mol": 1.08}
{"conformer": "4", "shape": "H12-N1-C2-C3 176°; N1-C2-C3-Cl4 64°; C2-C3-C5-C6 174°; C3-C5-C6-C7 -79°", "energy_above_the_lowest_kcal_per_mol": 1.16}
{"conformer": "5", "shape": "H12-N1-C2-C3 167°; N1-C2-C3-Cl4 176°; C2-C3-C5-C6 -55°; C3-C5-C6-C7 90°", "energy_above_the_lowest_kcal_per_mol": 1.26}